# Calculated deprotonation enthalpies (isolated molecules, 298.15 K, ±0.02 eV)

## C=CCC=COCB(O)O

ion formed: atom, deprotonation enthalpy (eV)
C=CCC=COCB([O-])O: O, 15.470

## C=CCC=COCC#N

C=CCC=CO[CH-]C#N: C, 15.852